## Geometry and vibrations (calculated, gas phase, Å, at the energy minimum)

### CC(=O)C/N=C/CF, C5H8FNO

16
CC(=O)C/N=C/CF C5H8FNO
H -1.4813 2.3805 -2.0679
H 1.5488 -0.9482 -1.1107
H 0.4921 0.0500 2.1716
H -1.2253 2.5236 -0.3094
H -0.0425 -1.7207 -1.0123
H 1.7675 -1.0498 2.7628
F -3.0122 1.7934 -0.9138
C -1.6438 1.9055 -1.0996
C -1.0316 0.5426 -1.0718
C 0.6190 -0.9915 -0.5359
O 1.0337 -2.7197 1.0215
H -1.5744 -0.2480 -1.5999
N 0.0692 0.3471 -0.4770
C 1.0062 -1.5245 0.8370
C 1.3746 -0.5272 1.8969
H 2.0999 0.1867 1.5086

Frequencies (harmonic, cm-1): 36, 43, 112, 147, 161, 202, 304, 385, 455, 488, 545, 579, 789, 875, 885, 1007, 1031, 1064, 1083, 1104, 1158, 1231, 1261, 1267, 1329, 1368, 1399, 1422, 1462, 1466, 1478, 1506, 1733, 1780, 3015, 3038, 3052, 3060, 3069, 3123, 3136, 3170
Zero-point energy: 3.460 eV
Entropy at 298.15 K (vibrations below 60 cm^-1 counted as 60): 397.1 J/(mol K)
Rotational constants (GHz): 5.091, 0.779, 0.750

### CC(=O)C/N=C/CN(C)C, C7H14N2O

24
CC(=O)C/N=C/CN(C)C C7H14N2O
H 0.2023 -1.8982 0.1503
C -0.2779 -0.9603 0.4520
H 1.6858 1.8181 0.3897
N 1.8110 -0.0850 1.3331
H 3.5461 0.4828 2.3397
C 2.0676 0.8012 0.2101
C -2.1030 -0.5594 -2.4492
C 2.4757 0.4120 2.5241
C -2.3555 0.9164 -2.3305
H 0.2451 -0.7847 2.4899
C 0.3824 -0.2135 1.5682
H 1.5932 0.4140 -0.6898
H -1.2975 -2.2335 -1.4010
H 2.3129 -0.2769 3.3510
H -3.1341 1.1085 -1.5933
O -2.0876 -1.1368 -3.5129
H 2.1103 1.4068 2.8218
H -2.8862 -1.6757 -0.8481
C -1.8917 -1.3460 -1.1635
H -0.1191 0.7574 1.6929
H -1.4562 1.4079 -1.9601
H 3.1396 0.8599 0.0335
N -1.3320 -0.5292 -0.1062
H -2.6314 1.3144 -3.3017

Frequencies (harmonic, cm-1): 24, 33, 58, 104, 132, 148, 204, 256, 268, 307, 332, 350, 386, 443, 459, 513, 554, 593, 789, 858, 880, 914, 1007, 1017, 1061, 1070, 1078, 1099, 1123, 1136, 1194, 1212, 1231, 1264, 1296, 1310, 1331, 1367, 1398, 1411, 1444, 1462, 1466, 1470, 1478, 1488, 1492, 1505, 1506, 1518, 1727, 1776, 2944, 2948, 2965, 3011, 3022, 3052, 3056, 3064, 3079, 3083, 3122, 3126, 3130, 3168
Zero-point energy: 5.661 eV
Entropy at 298.15 K (vibrations below 60 cm^-1 counted as 60): 454.5 J/(mol K)
Rotational constants (GHz): 3.092, 0.507, 0.483

### CC(=O)C/N=C/CNC(C)=O, C7H12N2O2

23
CC(=O)C/N=C/CNC(C)=O C7H12N2O2
N 0.8813 -0.2141 -0.8418
H 1.7473 1.5111 1.0441
C -2.7174 -0.7685 0.8850
H -1.1162 0.2397 0.0353
H -0.5493 -2.4115 0.8680
H -2.9318 1.3947 0.7637
N -1.5118 -0.6521 0.2781
C -0.7307 -1.8165 -0.0312
H 2.0122 0.5471 -2.3970
C 3.0036 1.0310 -0.6049
H -1.2668 -2.4770 -0.7187
C 2.2671 2.0314 0.2399
H 2.9712 2.7477 0.6504
C 2.1757 0.0571 -1.4328
H 2.7776 -0.8398 -1.6035
H 1.2510 -2.2487 -0.9022
H 1.5024 2.5339 -0.3515
O -3.1859 -1.8565 1.1760
C -3.4302 0.5256 1.1872
H -3.4930 0.6400 2.2673
O 4.2106 0.9912 -0.6708
C 0.5768 -1.4279 -0.6406
H -4.4436 0.4620 0.8000

Frequencies (harmonic, cm-1): 26, 34, 44, 51, 76, 127, 156, 161, 226, 242, 291, 333, 435, 442, 482, 497, 540, 625, 644, 691, 791, 849, 884, 954, 996, 1008, 1024, 1056, 1062, 1085, 1113, 1189, 1230, 1250, 1264, 1270, 1336, 1382, 1397, 1398, 1413, 1465, 1469, 1479, 1481, 1491, 1503, 1547, 1725, 1747, 1780, 3016, 3027, 3046, 3050, 3053, 3058, 3070, 3120, 3142, 3151, 3169, 3630
Zero-point energy: 5.163 eV
Entropy at 298.15 K (vibrations below 60 cm^-1 counted as 60): 480.4 J/(mol K)
Rotational constants (GHz): 2.491, 0.416, 0.370

### CC(=O)C/N=C\CNC(C)=O, C7H12N2O2

23
CC(=O)C/N=C\CNC(C)=O C7H12N2O2
H -0.1599 -2.7281 -2.1002
H -2.0769 -0.1800 -0.0738
H 3.1430 0.7711 1.7656
C 2.1751 1.0359 2.1852
O 1.8117 2.8354 0.6524
H 1.6657 0.1351 2.5189
H -1.4001 -3.6355 -1.2500
H -2.4991 -1.2731 -1.4133
C -0.6044 1.8261 -0.2551
O -0.3103 -1.7023 0.8412
H -0.2710 2.8521 -0.3833
C -0.4135 1.0726 -1.5552
H -1.6551 1.8380 0.0340
H 2.3496 1.6922 3.0346
H 0.2124 1.5492 -2.3051
N 0.1905 1.2584 0.8143
N -0.8740 -0.0749 -1.8650
H 0.2742 -3.6778 -0.6446
C 1.3966 1.8001 1.1443
H -0.0154 0.3181 1.1197
C -1.6768 -0.7932 -0.8825
C -0.7787 -1.8598 -0.2681
C -0.4838 -3.0596 -1.1139

Frequencies (harmonic, cm-1): 8, 46, 56, 66, 88, 116, 144, 184, 213, 299, 350, 400, 437, 495, 533, 579, 589, 616, 650, 692, 811, 865, 897, 930, 954, 997, 1021, 1059, 1063, 1078, 1104, 1142, 1214, 1270, 1287, 1302, 1336, 1375, 1398, 1405, 1410, 1472, 1482, 1483, 1488, 1498, 1515, 1583, 1696, 1748, 1765, 3044, 3046, 3059, 3066, 3104, 3118, 3124, 3144, 3145, 3150, 3169, 3554
Zero-point energy: 5.203 eV
Entropy at 298.15 K (vibrations below 60 cm^-1 counted as 60): 470.7 J/(mol K)
Rotational constants (GHz): 1.758, 0.682, 0.545

### CC(=O)C/N=C/CS, C5H9NOS

17
CC(=O)C/N=C/CS C5H9NOS
H -1.2757 0.9823 3.2844
H 1.3686 1.4051 -0.6003
H -0.5797 2.0412 0.1751
H -0.0176 -1.9232 -1.5175
N -0.0096 0.0542 0.3262
O 2.2878 -0.1260 -2.3519
H 2.0481 0.1714 0.4771
C 1.0665 -1.9450 -1.4083
H 1.2680 -2.3970 -0.4381
C -2.1575 0.7947 1.0999
S -2.2652 1.6612 2.6936
C -0.8250 1.0153 0.4685
H -2.3436 -0.2676 1.2251
H -2.9502 1.2326 0.4937
H 1.5141 -2.5254 -2.2086
C 1.2731 0.3668 -0.2705
C 1.5979 -0.5408 -1.4485

Frequencies (harmonic, cm-1): 38, 43, 87, 96, 145, 245, 264, 315, 362, 438, 451, 554, 572, 714, 793, 812, 871, 932, 997, 1033, 1075, 1096, 1113, 1219, 1235, 1262, 1272, 1333, 1396, 1399, 1463, 1466, 1468, 1479, 1719, 1778, 2705, 3012, 3033, 3052, 3067, 3073, 3123, 3147, 3168
Zero-point energy: 3.652 eV
Entropy at 298.15 K (vibrations below 60 cm^-1 counted as 60): 415.0 J/(mol K)
Rotational constants (GHz): 5.772, 0.561, 0.538

### CC(=O)C/N=C\CS, C5H9NOS

17
CC(=O)C/N=C\CS C5H9NOS
S -1.3095 1.8713 2.2636
C -0.1410 0.4946 2.0761
N -0.6476 -1.4629 0.5951
O -0.8335 0.8751 -0.9293
C 0.3952 -1.0936 -0.3344
H -1.6730 1.8903 0.9761
C -0.8548 -0.7445 1.6234
H 0.2613 0.3326 3.0773
H -1.6709 -1.0550 2.2725
H 0.4482 -0.5581 -3.2110
C 0.8144 0.1910 -2.5077
H 0.6142 -1.9505 -0.9715
H 1.3412 -0.8216 0.1502
H 1.8697 -0.0167 -2.3324
H 0.6878 1.1796 -2.9372
H 0.6717 0.7879 1.4197
C 0.0265 0.0804 -1.2306

Frequencies (harmonic, cm-1): 56, 99, 103, 128, 150, 273, 279, 332, 374, 459, 476, 559, 646, 711, 807, 820, 879, 913, 964, 1022, 1043, 1082, 1092, 1197, 1215, 1251, 1258, 1361, 1398, 1413, 1466, 1474, 1485, 1490, 1714, 1781, 2710, 2999, 3044, 3065, 3084, 3114, 3115, 3147, 3165
Zero-point energy: 3.670 eV
Entropy at 298.15 K (vibrations below 60 cm^-1 counted as 60): 402.6 J/(mol K)
Rotational constants (GHz): 2.892, 1.038, 0.840